## Vibrations of C=C/C=C(\C(=O)CCl)[C@@H]1CO1, C8H9ClO2 (computed, isolated molecules, harmonic)

Harmonic vibrations (cm^-1): 30, 53, 101, 104, 140, 160, 171, 206, 284, 330, 374, 428, 465, 525, 593, 667, 682, 758, 813, 843, 898, 938, 952, 956, 970, 1011, 1035, 1098, 1126, 1145, 1165, 1187, 1215, 1255, 1287, 1292, 1317, 1361, 1433, 1457, 1479, 1527, 1629, 1675, 1744, 3106, 3118, 3132, 3144, 3146, 3187, 3215, 3224, 3248
Zero-point energy: 403 kJ/mol
Entropy at 298.15 K (vibrations below 60 cm^-1 counted as 60): 447.9 J/(mol K)
Rotational constants (GHz): 1.117, 0.705, 0.522